## Isomers, calculated (isolated molecules, 298.15 K)

### C8H14O2 (±0.8 kJ/mol)

isomer: ΔH relative to the lowest isomer listed (kJ/mol)
C=C(C)CO/C=C/CCO: 0
C=C(C)CO/C=C\CCO: 0

### C16H22N2O3S (±1.3 kJ/mol)

C=Cc1ccc(S(=O)(=O)[C@@H]2OCC[C@H]3CCNCC[C@@H]32)nc1: 0
C=Cc1ccc(S(=O)(=O)[C@@H]2OCC[C@@H]3CCNCC[C@H]32)nc1: 1
C=Cc1ccc(S(=O)(=O)[C@@H]2OCC[C@H]3CCNCC[C@H]32)nc1: 9
C=Cc1ccc(S(=O)(=O)[C@@H]2OCC[C@@H]3CCNCC[C@@H]32)nc1: 16

### C12H12O5 (±1.1 kJ/mol)

COC(=O)/C(O)=C/C(=O)COc1ccccc1: 0
COC(=O)/C(O)=C\C(=O)COc1ccccc1: 36

### C9H16O2 (±0.9 kJ/mol)

CO[C@@H]1CCCC[C@H]1C(C)=O: 0
CO[C@@H]1CCCC[C@@H]1C(C)=O: 10

### C13H11NO4 (±1.2 kJ/mol)

C#CCCOC(=O)/C=C/c1ccc([N+](=O)[O-])cc1: 0
C#CCCOC(=O)/C=C\c1ccc([N+](=O)[O-])cc1: 18

### C13H28N2OSSi (±1.2 kJ/mol)

C[Si](C)(C)[C@@]12CCCC[C@]1(NCCN)OCSC2: 0
C[Si](C)(C)[C@@]12CCCC[C@@]1(NCCN)OCSC2: 5

### C10H13NO4S (±3 kJ/mol)

CC(=O)c1cccc(S(=O)(=O)NCCO)c1: 0
CCOc1ccc(S(C)(=O)=O)nc1C(C)=O: 47

### C16H25FN2O3 (±1.3 kJ/mol)

CO[C@@H]1[C@H](CCN(C)c2ccoc2F)CCC[C@@H]1NC(C)=O: 0
CO[C@@H]1[C@@H](CCN(C)c2ccoc2F)CCC[C@@H]1NC(C)=O: 2
CO[C@@H]1[C@@H](CCN(C)c2ccoc2F)CCC[C@H]1NC(C)=O: 11
CO[C@@H]1[C@H](CCN(C)c2ccoc2F)CCC[C@H]1NC(C)=O: 15